## Tautomers (computed, gas phase, 298.15 K, ±1.5 kJ/mol)

tautomer A: tautomer B; ΔH (A to B) (kJ/mol); ΔG (A to B) (kJ/mol)
C=C(O)OC[N+](=O)[O-]: CC(=O)OC[N+](=O)[O-]; -112; -116
C=C(O)OC=[N+]([O-])O: CC(=O)OC[N+](=O)[O-]; -171; -173
CC(=O)OC=[N+]([O-])O: CC(=O)OC[N+](=O)[O-]; -70; -67
C=CCC=C(N)C(C)C: C=CCCC(=N)C(C)C; -6; -8
C=CCCC(N)=C(C)C: C=CCCC(=N)C(C)C; -12; -10